Calculated enthalpies of isomers of C7H12O4 (gas phase, 298.15 K, ±2 kJ/mol)

| isomer | ΔH relative to the lowest isomer listed (kJ/mol) |
| --- | --- |
| O=CC[C@H](CCCO)C(=O)O | 0.0 |
| COC[C@H](C=O)CCC(=O)O | 33.4 |
| CO[C@H](CC=O)CCC(=O)O | 34.4 |
| COCC[C@H](CC=O)C(=O)O | 36.5 |
| COC[C@H](CC=O)OC(C)=O | 66.9 |
| COC(=O)C[C@H](CC=O)OC | 78.8 |